Electron affinities of radicals (computed, gas phase, 298.15 K, ±3 kJ/mol)

| radical | anion | electron affinity (kJ/mol) |
| --- | --- | --- |
| COC(Oc1c([N]C(C)=O)cc(C)c(C)c1[N+](=O)[O-])OC(F)(F)F | COC(Oc1c([N-]C(C)=O)cc(C)c(C)c1[N+](=O)[O-])OC(F)(F)F | 325 |
| [CH2]C(=O)Nc1cc(C)c(C)c([N+](=O)[O-])c1OC(OC)OC(F)(F)F | [CH2-]C(=O)Nc1cc(C)c(C)c([N+](=O)[O-])c1OC(OC)OC(F)(F)F | 217 |
| COC1(B([O])O)C(C#N)OCC1S(=O)(=O)Nc1ccccn1 | COC1(B([O-])O)C(C#N)OCC1S(=O)(=O)Nc1ccccn1 | 403 |
| COC1(B(O)O)[C](C#N)OCC1S(=O)(=O)Nc1ccccn1 | COC1(B(O)O)[C-](C#N)OCC1S(=O)(=O)Nc1ccccn1 | 161 |
| COC1(B(O)O)[C](S(=O)(=O)Nc2ccccn2)COC1C#N | COC1(B(O)O)[C-](S(=O)(=O)Nc2ccccn2)COC1C#N | 277 |
| COC1(B(O)O)C(C#N)OCC1S(=O)(=O)[N]c1ccccn1 | COC1(B(O)O)C(C#N)OCC1S(=O)(=O)[N-]c1ccccn1 | 398 |
| COC1(B([O])O)CCCCCC1 | COC1(B([O-])O)CCCCCC1 | 313 |
| COC1(C(=O)[N]c2cnc(C(=O)[N+](=O)[O-])c(NC(C)=O)n2)CCC1 | COC1(C(=O)[N-]c2cnc(C(=O)[N+](=O)[O-])c(NC(C)=O)n2)CCC1 | 412 |
| COC1(C(=O)Nc2cnc(C(=O)[N+](=O)[O-])c([N]C(C)=O)n2)CCC1 | COC1(C(=O)Nc2cnc(C(=O)[N+](=O)[O-])c([N-]C(C)=O)n2)CCC1 | 372 |
| [CH2]C(=O)Nc1nc(NC(=O)C2(OC)CCC2)cnc1C(=O)[N+](=O)[O-] | [CH2-]C(=O)Nc1nc(NC(=O)C2(OC)CCC2)cnc1C(=O)[N+](=O)[O-] | 257 |
| COC1(C(=O)[N]c2nnc(NN)[nH]2)Cc2nsnc2CO1 | COC1(C(=O)[N-]c2nnc(NN)[nH]2)Cc2nsnc2CO1 | 327 |
| COC1(C(=O)Nc2nnc([N]N)[nH]2)Cc2nsnc2CO1 | COC1(C(=O)Nc2nnc([N-]N)[nH]2)Cc2nsnc2CO1 | 151 |
| COC1(C(=O)Nc2nnc(N[NH])[nH]2)Cc2nsnc2CO1 | COC1(C(=O)Nc2nnc(N[NH-])[nH]2)Cc2nsnc2CO1 | 111 |
| COC1(C(=O)NC2=NN=C(NN)[N]2)Cc2nsnc2CO1 | COC1(C(=O)Nc2nnc(NN)[n-]2)Cc2nsnc2CO1 | 278 |
| COC1(C(=O)Oc2cccc(OC(F)(F)F)c2)CC2[N]CCC2N1 | COC1(C(=O)Oc2cccc(OC(F)(F)F)c2)CC2[N-]CCC2N1 | 115 |